Enthalpies of isomers, calculated (gas phase, 298.15 K, ±0.009 eV):

C9H9NO:

| isomer | ΔH relative to the lowest isomer listed (eV) |
| --- | --- |
| NC(=O)[C@H]1C=CC2=CC=C[C@H]21 | 0.000 |
| NC(=O)[C@H]1C=CC2=CC=C[C@@H]21 | 0.042 |

C15H26O2:

| isomer | ΔH relative to the lowest isomer listed (eV) |
| --- | --- |
| CC(=O)[C@]12CC[C@H](C)C[C@@H]1CC[C@@H](CCO)C2 | 0.000 |
| CC(=O)[C@]12CC[C@H](C)C[C@@H]1CC[C@H](CCO)C2 | 0.102 |
| CC(=O)[C@]12CC[C@@H](C)C[C@H]1CC[C@H](CCO)C2 | 0.209 |
| CC(=O)[C@]12CC[C@H](C)C[C@H]1CC[C@@H](CCO)C2 | 0.225 |

C7H14O3S:

| isomer | ΔH relative to the lowest isomer listed (eV) |
| --- | --- |
| CCC/C=C/COS(C)(=O)=O | 0.000 |
| CCC/C=C\COS(C)(=O)=O | 0.039 |